Computed electron affinities of radicals (isolated molecules, 298.15 K, from a machine-learned potential, ±0.5 kcal/mol)

radical: anion | electron affinity (kcal/mol)
C=CC(C[O])NC=CCCO: C=CC(C[O-])NC=CCCO | 66.2
C=CC(CO)[N]C=CCCO: C=CC(CO)[N-]C=CCCO | 48.5
C=CC(CO)NC=CCC[O]: C=CC(CO)NC=CCC[O-] | 68.7